Bond lengths and angles of O=C(C1CCCCCC1)[C@H]1CN[C@@H]2CCCN[C@]2(Cl)C1, computed (isolated molecules, atoms numbered as in the SMILES, hydrogens last)

bond	length (Å)
O1=C2	1.213
C2-C3	1.519
C3-C4	1.524
C4-C5	1.527
C5-C6	1.530
C6-C7	1.530
C7-C8	1.530
C8-C9	1.530
C2-C10	1.514
C10-C11	1.540
C11-N12	1.454
N12-C13	1.460
C13-C14	1.523
C14-C15	1.526
C15-C16	1.519
C16-N17	1.462
N17-C18	1.414
C18-Cl19	1.877
C18-C20	1.519
C9-C3	1.539
C20-C10	1.522
C18-C13	1.540

angle	value (degrees)
O1-C2-C3	122.0
O1-C2-C10	121.8
C3-C2-C10	116.3
C2-C3-C4	110.7
C2-C3-C9	106.8
C4-C3-C9	115.3
C3-C4-C5	115.8
C4-C5-C6	113.2
C5-C6-C7	115.3
C6-C7-C8	115.6
C7-C8-C9	115.3
C8-C9-C3	113.1
C2-C10-C11	108.5
C2-C10-C20	112.4